Acidities, computed (gas phase, 298.15 K, machine-learned potential, ±1.9 kJ/mol)

C#Cc1noc(C)n1:

| ion formed | atom | deprotonation enthalpy (kJ/mol) |
| --- | --- | --- |
| [C-]#Cc1noc(C)n1 | C | 1522 |

COC(=O)C1CCC1=O:

| ion formed | atom | deprotonation enthalpy (kJ/mol) |
| --- | --- | --- |
| COC(=O)[C-]1CCC1=O | C | 1442 |
| COC(=O)C1C[CH-]C1=O | C | 1496 |

CC(CO)CCl:

| ion formed | atom | deprotonation enthalpy (kJ/mol) |
| --- | --- | --- |
| CC(C[O-])CCl | O | 1539 |

NC(=O)C1OC1CF:

| ion formed | atom | deprotonation enthalpy (kJ/mol) |
| --- | --- | --- |
| [NH-]C(=O)C1OC1CF | N | 1468 |
| NC(=O)[C-]1OC1CF | C | 1568 |

CNC(=O)OCCO:

| ion formed | atom | deprotonation enthalpy (kJ/mol) |
| --- | --- | --- |
| C[N-]C(=O)OCCO | N | 1476 |
| CNC(=O)OCC[O-] | O | 1563 |

NC(=O)C1CNC1=O:

| ion formed | atom | deprotonation enthalpy (kJ/mol) |
| --- | --- | --- |
| NC(=O)C1C[N-]C1=O | N | 1456 |
| NC(=O)[C-]1CNC1=O | C | 1468 |
| [NH-]C(=O)C1CNC1=O | N | 1489 |